Calculated bond dissociation enthalpies (gas phase, 298.15 K, from a machine-learned potential, ±2 kJ/mol):

CSC1CCN(NC(C)=O)CC1:

| bond | radicals formed | bond dissociation enthalpy (kJ/mol) |
| --- | --- | --- |
| N-N | CSC1CC[N]CC1 + CC([NH])=O | 303.8 |
| C-S | C[S] + CC(=O)NN1CC[CH]CC1 | 303.9 |
| C-S | methyl radical, [CH3] + CC(=O)NN1CCC([S])CC1 | 309.1 |
| C-N | CSC1CCN([NH])CC1 + acetyl radical, C[C]=O | 318.7 |
| N-H | CSC1CCN([N]C(C)=O)CC1 + hydrogen atom, [H] | 354.2 |
| C-C | CSC1CCN(N[C]=O)CC1 + methyl radical, [CH3] | 365.5 |
| C-H | CS[C]1CCN(NC(C)=O)CC1 + hydrogen atom, [H] | 387.4 |
| C-H | CSC1C[CH]N(NC(C)=O)CC1 + hydrogen atom, [H] | 392.2 |
| C-H | [CH2]SC1CCN(NC(C)=O)CC1 + hydrogen atom, [H] | 393.0 |
| C-H | [CH2]C(=O)NN1CCC(SC)CC1 + hydrogen atom, [H] | 414.9 |
| C-H | CSC1[CH]CN(NC(C)=O)CC1 + hydrogen atom, [H] | 415.4 |

COC(Cc1ccc(OC)cc1)=NCOC(C)=O:

| bond | radicals formed | bond dissociation enthalpy (kJ/mol) |
| --- | --- | --- |
| C-O | COC(Cc1ccc([O])cc1)=NCOC(C)=O + methyl radical, [CH3] | 267.6 |
| C-O | methyl radical, [CH3] + COc1ccc(CC([O])=NCOC(C)=O)cc1 | 311.1 |
| C-O | [CH2]N=C(Cc1ccc(OC)cc1)OC + CC([O])=O | 339.2 |
| C-N | COC(=[N])Cc1ccc(OC)cc1 + [CH2]OC(C)=O | 345.7 |
| C-C | CO[C]=NCOC(C)=O + [CH2]c1ccc(OC)cc1 | 350.8 |
| C-H | COC([CH]c1ccc(OC)cc1)=NCOC(C)=O + hydrogen atom, [H] | 364.9 |
| C-H | COC(Cc1ccc(OC)cc1)=N[CH]OC(C)=O + hydrogen atom, [H] | 370.1 |
| C-C | COC(Cc1ccc(OC)cc1)=NCO[C]=O + methyl radical, [CH3] | 394.5 |
| C-H | [CH2]Oc1ccc(CC(=NCOC(C)=O)OC)cc1 + hydrogen atom, [H] | 408.0 |
| C-H | [CH2]C(=O)OCN=C(Cc1ccc(OC)cc1)OC + hydrogen atom, [H] | 412.5 |
| C-C | [CH2]C(=NCOC(C)=O)OC + COc1cc[c]cc1 | 413.2 |
| C-H | [CH2]OC(Cc1ccc(OC)cc1)=NCOC(C)=O + hydrogen atom, [H] | 414.9 |
| C-O | methoxy radical, C[O] + COc1ccc(C[C]=NCOC(C)=O)cc1 | 415.2 |
| C-O | COC(Cc1ccc(OC)cc1)=NC[O] + acetyl radical, C[C]=O | 415.7 |
| C-O | COC(Cc1cc[c]cc1)=NCOC(C)=O + methoxy radical, C[O] | 425.7 |
| C-H | COC(Cc1[c]cc(OC)cc1)=NCOC(C)=O + hydrogen atom, [H] | 471.9 |
| C-H | COC(Cc1c[c]c(OC)cc1)=NCOC(C)=O + hydrogen atom, [H] | 477.4 |

C=CC(OCC=CC(F)(F)F)c1ccccc1:

| bond | radicals formed | bond dissociation enthalpy (kJ/mol) |
| --- | --- | --- |
| C-O | C=C[CH]c1ccccc1 + [O]CC=CC(F)(F)F | 274.8 |
| C-O | C=CC([O])c1ccccc1 + [CH2]C=CC(F)(F)F | 307.5 |
| C-H | C=CC(O[CH]C=CC(F)(F)F)c1ccccc1 + hydrogen atom, [H] | 336.7 |
| C-H | C=C[C](OCC=CC(F)(F)F)c1ccccc1 + hydrogen atom, [H] | 339.4 |
| C-C | C=C[CH]OCC=CC(F)(F)F + phenyl radical, [c]1ccccc1 | 356.6 |
| C-C | vinyl radical, [CH]=C + FC(F)(F)C=CCO[CH]c1ccccc1 | 359.5 |
| C-C | [CH2]OC(C=C)c1ccccc1 + [CH]=CC(F)(F)F | 421.9 |
| C-H | C=[C]C(OCC=CC(F)(F)F)c1ccccc1 + hydrogen atom, [H] | 461.7 |
| C-C | [CH]=CCOC(C=C)c1ccccc1 + F[C](F)F | 464.0 |
| C-H | [CH]=CC(OCC=CC(F)(F)F)c1ccccc1 + hydrogen atom, [H] | 467.7 |
| C-H | C=CC(OC[C]=CC(F)(F)F)c1ccccc1 + hydrogen atom, [H] | 467.9 |
| C-H | C=CC(OCC=CC(F)(F)F)c1[c]cccc1 + hydrogen atom, [H] | 471.3 |
| C-H | C=CC(OCC=CC(F)(F)F)c1c[c]ccc1 + hydrogen atom, [H] | 471.4 |
| C-H | C=CC(OCC=CC(F)(F)F)c1cc[c]cc1 + hydrogen atom, [H] | 472.4 |
| C-H | C=CC(OCC=[C]C(F)(F)F)c1ccccc1 + hydrogen atom, [H] | 481.6 |
| C-F | C=CC(OCC=C[C](F)F)c1ccccc1 + fluorine atom, [F] | 488.6 |

Cc1ccc(C2C3CC32)cc1:

| bond | radicals formed | bond dissociation enthalpy (kJ/mol) |
| --- | --- | --- |
| C-H | [CH2]c1ccc(C2C3CC32)cc1 + hydrogen atom, [H] | 373.4 |
| C-H | Cc1ccc([C]2C3CC23)cc1 + hydrogen atom, [H] | 384.0 |
| C-H | Cc1ccc(C2C3[CH]C32)cc1 + hydrogen atom, [H] | 417.0 |
| C-C | methyl radical, [CH3] + [c]1ccc(C2C3CC32)cc1 | 427.3 |
| C-C | Cc1cc[c]cc1 + [CH]1C2CC12 | 435.0 |
| C-H | Cc1[c]cc(C2C3CC32)cc1 + hydrogen atom, [H] | 465.3 |
| C-H | Cc1ccc(C2[C]3CC32)cc1 + hydrogen atom, [H] | 468.4 |
| C-H | Cc1c[c]c(C2C3CC32)cc1 + hydrogen atom, [H] | 470.8 |

CS(=O)(=O)COc1ccccc1:

| bond | radicals formed | bond dissociation enthalpy (kJ/mol) |
| --- | --- | --- |
| C-O | [CH2]S(C)(=O)=O + phenoxy radical, [O]c1ccccc1 | 275.2 |
| C-S | C[S](=O)=O + [CH2]Oc1ccccc1 | 276.1 |
| C-S | methyl radical, [CH3] + O=[S](=O)COc1ccccc1 | 301.1 |
| C-H | CS(=O)(=O)[CH]Oc1ccccc1 + hydrogen atom, [H] | 403.4 |
| C-O | CS(=O)(=O)C[O] + phenyl radical, [c]1ccccc1 | 426.8 |
| C-H | [CH2]S(=O)(=O)COc1ccccc1 + hydrogen atom, [H] | 438.9 |
| C-H | CS(=O)(=O)COc1c[c]ccc1 + hydrogen atom, [H] | 472.1 |
| C-H | CS(=O)(=O)COc1[c]cccc1 + hydrogen atom, [H] | 472.9 |
| C-H | CS(=O)(=O)COc1cc[c]cc1 + hydrogen atom, [H] | 475.7 |

COC1SC(F)(Cl)NCC1C:

| bond | radicals formed | bond dissociation enthalpy (kJ/mol) |
| --- | --- | --- |
| C-Cl | COC1S[C](F)NCC1C + chlorine atom, [Cl] | 334.1 |
| C-O | methoxy radical, C[O] + CC1[CH]SC(F)(Cl)NC1 | 341.6 |
| C-O | methyl radical, [CH3] + CC1CNC(F)(Cl)SC1[O] | 348.3 |
| C-C | COC1[CH]CNC(F)(Cl)S1 + methyl radical, [CH3] | 379.6 |
| C-H | CO[C]1SC(F)(Cl)NCC1C + hydrogen atom, [H] | 385.3 |
| C-H | COC1SC(F)(Cl)N[CH]C1C + hydrogen atom, [H] | 398.7 |
| N-H | COC1SC(F)(Cl)[N]CC1C + hydrogen atom, [H] | 402.9 |
| C-H | [CH2]OC1SC(F)(Cl)NCC1C + hydrogen atom, [H] | 406.6 |
| C-H | COC1SC(F)(Cl)NC[C]1C + hydrogen atom, [H] | 410.9 |
| C-H | [CH2]C1CNC(F)(Cl)SC1OC + hydrogen atom, [H] | 425.4 |
| C-F | COC1S[C](Cl)NCC1C + fluorine atom, [F] | 448.4 |

CN(C)CC=NCC=O:

| bond | radicals formed | bond dissociation enthalpy (kJ/mol) |
| --- | --- | --- |
| C-N | CN(C)CC=[N] + [CH2]C=O | 278.7 |
| C-N | C[N]C + [CH2]C=NCC=O | 285.0 |
| C-C | [CH2]N=CCN(C)C + formyl radical, [CH]=O | 296.0 |
| C-N | methyl radical, [CH3] + C[N]CC=NCC=O | 330.6 |
| C-H | CN(C)[CH]C=NCC=O + hydrogen atom, [H] | 331.0 |
| C-H | CN(C)CC=N[CH]C=O + hydrogen atom, [H] | 336.5 |
| C-C | [CH2]N(C)C + [CH]=NCC=O | 345.7 |
| C-H | CN(C)CC=NC[C]=O + hydrogen atom, [H] | 374.7 |
| C-H | [CH2]N(C)CC=NCC=O + hydrogen atom, [H] | 389.5 |
| C-H | CN(C)C[C]=NCC=O + hydrogen atom, [H] | 406.0 |

O=CC(=O)c1cccs1:

| bond | radicals formed | bond dissociation enthalpy (kJ/mol) |
| --- | --- | --- |
| C-C | formyl radical, [CH]=O + O=[C]c1cccs1 | 302.7 |
| C-H | O=[C]C(=O)c1cccs1 + hydrogen atom, [H] | 370.0 |
| C-C | O=[C]C=O + [c]1cccs1 | 432.7 |
| C-H | O=CC(=O)c1[c]ccs1 + hydrogen atom, [H] | 484.7 |
| C-H | O=CC(=O)c1c[c]cs1 + hydrogen atom, [H] | 485.2 |
| C-H | O=CC(=O)c1cc[c]s1 + hydrogen atom, [H] | 491.3 |